## Computed geometry of FC(F)(F)CS[C@@]12CCCC[C@H]1CO[C@@H](Cl)N2, C10H15ClF3NOS (isolated molecules, Å, at the energy minimum)

Rotational constants (GHz): 0.494, 0.346, 0.246

32
FC(F)(F)CS[C@@]12CCCC[C@H]1CO[C@@H](Cl)N2
F -0.606 2.598 3.284
C -0.911 1.306 3.173
F -1.253 0.869 4.391
F -2.015 1.227 2.407
C 0.229 0.488 2.622
S 0.767 0.982 0.984
C -0.334 -0.016 -0.200
C -1.083 0.999 -1.063
C -0.143 1.839 -1.921
C 0.747 0.953 -2.788
C 1.526 -0.041 -1.932
C 0.586 -0.876 -1.073
C 1.339 -1.886 -0.211
O 0.610 -2.233 0.976
C -0.761 -2.225 0.737
Cl -1.565 -2.822 2.202
N -1.267 -0.913 0.421
H -0.036 -0.566 2.655
H 1.080 0.639 3.284
H -1.698 1.628 -0.419
H -1.754 0.425 -1.708
H -0.733 2.509 -2.547
H 0.477 2.471 -1.282
H 0.125 0.402 -3.500
H 1.436 1.563 -3.372
H 2.126 -0.703 -2.559
H 2.222 0.496 -1.281
H -0.093 -1.416 -1.744
H 2.272 -1.458 0.148
H 1.555 -2.793 -0.782
H -1.010 -2.941 -0.049
H -1.837 -0.506 1.145